Bond dissociation enthalpies (computed, isolated molecules, 298.15 K, some bonds left out, ±0.5 kcal/mol)

COC(=O)CC(=O)OCO:

bond	radicals formed	bond dissociation enthalpy (kcal/mol)
C-O	[CH3] + [O]C(=O)CC(=O)OCO	89.4
C-O	C[O] + O=[C]CC(=O)OCO	100.6
C-C	CO[C]=O + [CH2]C(=O)OCO	87.3
C-C	[CH2]C(=O)OC + O=[C]OCO	88.2
C-O	COC(=O)C[C]=O + [O]CO	99.3
C-O	COC(=O)CC([O])=O + [CH2]O	94.3
C-O	[CH2]OC(=O)CC(=O)OC + [OH]	101.1
C-H	[CH2]OC(=O)CC(=O)OCO + [H]	100.1
C-H	COC(=O)[CH]C(=O)OCO + [H]	96.9
C-H	COC(=O)CC(=O)O[CH]O + [H]	98.8
O-H	COC(=O)CC(=O)OC[O] + [H]	107.5

COC(=O)CC(=O)OCOC(C)=O:

bond	radicals formed	bond dissociation enthalpy (kcal/mol)
C-O	[CH3] + CC(=O)OCOC(=O)CC([O])=O	89.2
C-O	C[O] + CC(=O)OCOC(=O)C[C]=O	100.5
C-C	CO[C]=O + [CH2]C(=O)OCOC(C)=O	87.8
C-C	[CH2]C(=O)OC + CC(=O)OCO[C]=O	88.0
C-O	COC(=O)C[C]=O + CC(=O)OC[O]	97.1
C-O	COC(=O)CC([O])=O + [CH2]OC(C)=O	91.7
C-O	[CH2]OC(=O)CC(=O)OC + CC([O])=O	90.5
C-O	COC(=O)CC(=O)OC[O] + C[C]=O	96.9
C-C	COC(=O)CC(=O)OCO[C]=O + [CH3]	95.4
C-H	[CH2]OC(=O)CC(=O)OCOC(C)=O + [H]	99.6
C-H	COC(=O)[CH]C(=O)OCOC(C)=O + [H]	98.2
C-H	COC(=O)CC(=O)O[CH]OC(C)=O + [H]	101.6
C-H	[CH2]C(=O)OCOC(=O)CC(=O)OC + [H]	98.6

COC(=O)CC(=O)OCS:

bond	radicals formed	bond dissociation enthalpy (kcal/mol)
C-O	[CH3] + [O]C(=O)CC(=O)OCS	89.1
C-O	C[O] + O=[C]CC(=O)OCS	100.5
C-C	CO[C]=O + [CH2]C(=O)OCS	87.1
C-C	[CH2]C(=O)OC + O=[C]OCS	87.9
C-O	COC(=O)C[C]=O + [O]CS	99.4
C-O	COC(=O)CC([O])=O + [CH2]S	84.3
C-S	[CH2]OC(=O)CC(=O)OC + [SH]	74.8
C-H	[CH2]OC(=O)CC(=O)OCS + [H]	99.9
C-H	COC(=O)[CH]C(=O)OCS + [H]	98.7
C-H	COC(=O)CC(=O)O[CH]S + [H]	97.2
S-H	COC(=O)CC(=O)OC[S] + [H]	87.7

COC(=O)CC(=O)OCSC:

bond	radicals formed	bond dissociation enthalpy (kcal/mol)
C-O	[CH3] + CSCOC(=O)CC([O])=O	89.5
C-O	C[O] + CSCOC(=O)C[C]=O	100.9
C-C	CO[C]=O + [CH2]C(=O)OCSC	88.4
C-C	[CH2]C(=O)OC + CSCO[C]=O	88.0
C-O	COC(=O)C[C]=O + CSC[O]	98.2
C-O	COC(=O)CC([O])=O + [CH2]SC	83.1
C-S	[CH2]OC(=O)CC(=O)OC + C[S]	73.4
C-S	COC(=O)CC(=O)OC[S] + [CH3]	74.5
C-H	[CH2]OC(=O)CC(=O)OCSC + [H]	100.0
C-H	COC(=O)[CH]C(=O)OCSC + [H]	97.3
C-H	COC(=O)CC(=O)O[CH]SC + [H]	95.7
C-H	[CH2]SCOC(=O)CC(=O)OC + [H]	96.3

COC(=O)CC(=O)OC[N+](=O)[O-]:

bond	radicals formed	bond dissociation enthalpy (kcal/mol)
C-O	[CH3] + [O]C(=O)CC(=O)OC[N+](=O)[O-]	90.1
C-O	C[O] + O=[C]CC(=O)OC[N+](=O)[O-]	101.1
C-C	CO[C]=O + [CH2]C(=O)OC[N+](=O)[O-]	87.3
C-C	[CH2]C(=O)OC + O=[C]OC[N+](=O)[O-]	90.8
C-O	COC(=O)C[C]=O + [O]C[N+](=O)[O-]	99.1
C-O	COC(=O)CC([O])=O + [CH2][N+](=O)[O-]	88.7
C-H	[CH2]OC(=O)CC(=O)OC[N+](=O)[O-] + [H]	100.2
C-H	COC(=O)[CH]C(=O)OC[N+](=O)[O-] + [H]	97.1
C-H	COC(=O)CC(=O)O[CH][N+](=O)[O-] + [H]	98.4
C-N	[CH2]OC(=O)CC(=O)OC + O=[N+][O-]	59.2

COC(=O)CC(=O)OCc1ccccc1:

bond	radicals formed	bond dissociation enthalpy (kcal/mol)
C-O	[CH3] + [O]C(=O)CC(=O)OCc1ccccc1	89.5
C-O	C[O] + O=[C]CC(=O)OCc1ccccc1	101.3
C-C	CO[C]=O + [CH2]C(=O)OCc1ccccc1	88.3
C-C	[CH2]C(=O)OC + O=[C]OCc1ccccc1	87.8
C-O	COC(=O)C[C]=O + [O]Cc1ccccc1	101.0
C-O	COC(=O)CC([O])=O + [CH2]c1ccccc1	78.6
C-C	[CH2]OC(=O)CC(=O)OC + [c]1ccccc1	103.1
C-H	[CH2]OC(=O)CC(=O)OCc1ccccc1 + [H]	99.9
C-H	COC(=O)[CH]C(=O)OCc1ccccc1 + [H]	97.1
C-H	COC(=O)CC(=O)O[CH]c1ccccc1 + [H]	87.6
C-H	COC(=O)CC(=O)OCc1[c]cccc1 + [H]	112.9
C-H	COC(=O)CC(=O)OCc1c[c]ccc1 + [H]	112.7
C-H	COC(=O)CC(=O)OCc1cc[c]cc1 + [H]	112.8

COC(=O)CN(C)C:

bond	radicals formed	bond dissociation enthalpy (kcal/mol)
C-O	C[O] + CN(C)C[C]=O	98.0
C-C	CO[C]=O + [CH2]N(C)C	83.8
C-N	[CH2]C(=O)OC + C[N]C	74.2
C-N	C[N]CC(=O)OC + [CH3]	80.0
C-H	[CH2]OC(=O)CN(C)C + [H]	99.4
C-H	COC(=O)[CH]N(C)C + [H]	81.3
C-H	[CH2]N(C)CC(=O)OC + [H]	92.7

COC(=O)CNC(C)=O:

bond	radicals formed	bond dissociation enthalpy (kcal/mol)
C-O	[CH3] + CC(=O)NCC([O])=O	89.9
C-O	C[O] + CC(=O)NC[C]=O	101.9
C-C	CO[C]=O + [CH2]NC(C)=O	87.6
C-N	[CH2]C(=O)OC + CC([NH])=O	92.2
C-N	COC(=O)C[NH] + C[C]=O	96.8
C-C	COC(=O)CN[C]=O + [CH3]	89.2
C-H	[CH2]OC(=O)CNC(C)=O + [H]	99.9
C-H	COC(=O)[CH]NC(C)=O + [H]	84.2
N-H	COC(=O)C[N]C(C)=O + [H]	108.8
C-H	[CH2]C(=O)NCC(=O)OC + [H]	99.7